Distorted molecules: calculated positions (Å), displacements from the relaxed shape (Å), forces (kJ/mol/Å, ±0.9) and work on the way back, half of force times distance (kJ/mol); atoms in the order of the SMILES, hydrogens last

**FC(F)(F)O[C@@H]1C[C@@H]1/C=C\C1CCC1**

atom x y z dx dy dz Fx Fy Fz work
F1 -0.580 -2.856 0.932 -0.031 -0.010 -0.021 250.1 144.5 162.5 6.3
C2 -1.711 -3.283 0.531 0.012 0.029 -0.001 -109.1 -79.0 139.1 1.9
F3 -1.531 -4.451 0.083 0.013 0.081 0.027 49.1 -399.0 -86.1 17.0
F4 -2.562 -3.355 1.564 -0.049 0.040 -0.047 -6.1 1.0 101.8 2.2
O5 -2.220 -2.624 -0.426 0.050 -0.060 0.015 -222.4 443.9 -265.5 20.9
C6 -2.552 -1.249 -0.065 -0.013 -0.026 0.010 152.4 -7.5 -113.8 1.5
C7 -2.822 -0.327 -1.165 -0.030 -0.020 0.045 123.2 -48.9 -245.0 6.9
C8 -1.482 -0.127 -0.373 0.040 0.029 0.017 -268.7 -286.6 -110.2 10.5
C9 -0.245 -0.569 -0.984 -0.008 -0.057 0.033 81.4 157.8 -26.8 5.3
C10 0.923 0.101 -0.787 -0.017 0.020 0.001 -41.3 -212.6 -83.6 1.8
C11 1.219 1.175 0.132 -0.012 -0.025 -0.012 -65.6 252.2 219.1 4.1
C12 2.473 1.028 1.215 0.074 0.000 0.064 -256.7 218.0 -373.7 21.5
C13 2.708 2.534 0.952 -0.045 0.020 0.022 301.5 -32.0 -44.4 7.6
C14 2.007 2.485 -0.408 0.026 0.044 -0.004 -312.6 -11.4 324.3 5.0
H15 -3.107 -1.146 0.819 0.020 -0.011 -0.007 -57.0 -20.6 98.4 0.8
H16 -3.595 0.439 -1.071 -0.020 0.011 0.041 22.9 -41.4 -5.8 0.6
H17 -2.642 -0.767 -2.244 0.023 -0.035 -0.050 -56.9 97.7 224.5 8.0
H18 -1.550 0.636 0.315 -0.043 -0.024 -0.001 35.5 143.2 125.4 2.5
H19 -0.347 -1.329 -1.760 -0.074 -0.001 -0.031 29.5 2.6 39.4 1.7
H20 1.765 -0.349 -1.309 -0.036 -0.059 0.029 15.6 31.3 -5.9 1.3
H21 0.263 1.563 0.696 -0.075 0.039 0.016 172.8 -82.1 -89.0 8.8
H22 3.121 0.379 0.709 -0.043 0.004 -0.021 136.2 -73.3 -26.8 2.8
H23 2.179 0.732 2.137 0.023 0.041 -0.019 -56.8 -100.5 270.4 5.3
H24 3.868 2.734 0.885 0.063 -0.054 -0.012 -222.1 33.7 46.1 8.2
H25 2.157 3.156 1.665 -0.085 0.003 0.017 46.7 -5.9 -13.7 2.1
H26 2.540 2.168 -1.185 -0.101 0.017 0.037 269.6 -109.8 -286.7 19.9
H27 1.427 3.351 -0.738 0.040 0.052 -0.026 -11.6 -15.2 25.8 1.0

Sum of the work: 175.1 kJ/mol. Energy above the relaxed shape: 176.4 kJ/mol

**O=P(O)(O)CCCCc1ccccc1**

atom x y z dx dy dz Fx Fy Fz work
O1 -1.158 -0.046 2.299 0.081 0.165 0.086 -111.3 -439.5 27.0 39.6
P2 -1.086 -1.609 2.446 -0.114 0.031 0.050 701.9 710.9 -705.8 46.6
O3 0.233 -1.905 3.128 -0.053 0.047 -0.190 382.0 233.9 592.1 60.9
O4 -2.158 -2.365 2.996 0.030 0.044 -0.086 -1050.7 -22.9 540.6 39.5
C5 -0.659 -2.774 0.950 -0.026 -0.126 -0.013 483.7 1661.0 166.1 112.0
C6 0.591 -2.563 0.285 -0.110 -0.208 0.018 299.0 539.3 -220.8 74.5
C7 0.954 -0.872 -0.148 0.036 0.023 -0.027 -318.5 -150.4 162.8 9.7
C8 -0.202 -0.340 -1.066 -0.041 -0.007 -0.020 521.5 -129.0 -375.0 6.5
C9 0.031 1.106 -1.386 -0.044 -0.017 -0.044 253.5 213.2 10.6 7.6
C10 0.046 2.171 -0.329 0.289 0.087 0.050 -364.9 -842.7 12.7 89.1
C11 -0.006 3.436 -0.609 -0.012 0.006 0.009 43.7 654.7 -81.9 -1.3
C12 0.477 3.864 -1.879 -0.099 0.028 -0.059 -45.3 -543.2 165.4 10.2
C13 0.865 2.706 -2.735 -0.031 -0.180 0.049 263.8 1626.3 -408.4 160.5
C14 0.675 1.521 -2.671 0.029 -0.017 -0.128 -465.2 -934.9 701.9 43.7
H15 0.486 -1.136 3.944 -0.003 0.076 0.046 -113.7 -316.5 -355.9 20.0
H16 -2.941 -1.582 3.402 -0.077 0.201 0.046 314.8 -342.2 -154.1 50.1
H17 -1.451 -2.661 0.474 0.028 -0.158 0.185 -651.1 171.5 -531.6 71.8
H18 -0.729 -3.588 1.110 -0.061 0.099 -0.184 -125.5 -1778.2 515.7 131.6
H19 0.853 -2.997 -0.652 0.101 -0.017 -0.025 -78.8 -92.8 -76.8 2.2
H20 1.489 -2.658 0.824 -0.023 0.017 -0.099 63.2 -84.8 150.9 8.9
H21 1.986 -0.883 -0.538 0.097 -0.079 0.076 -71.0 48.4 10.9 4.9
H22 0.695 -0.223 0.729 -0.268 0.049 -0.046 150.2 -81.0 -8.1 21.9
H23 -0.010 -1.033 -2.033 0.172 -0.128 -0.057 -107.6 174.2 148.1 24.6
H24 -1.124 -0.506 -0.697 0.013 -0.070 -0.127 -284.9 -73.7 146.9 8.6
H25 -0.494 1.774 0.579 0.193 0.011 0.023 101.7 58.2 -49.5 -9.6
H26 -0.377 4.191 0.203 -0.128 0.028 0.068 94.9 -128.2 -156.0 13.2
H27 0.789 4.831 -1.971 0.022 -0.052 0.036 48.0 221.2 -108.0 7.2
H28 1.277 3.146 -3.739 -0.059 -0.047 -0.016 -25.2 -90.2 162.1 -1.6
H29 0.975 0.801 -3.282 0.082 0.000 0.015 91.7 -262.7 -282.0 -1.6

Sum of the work: 1051.5 kJ/mol. Energy above the relaxed shape: 1024.3 kJ/mol

**C=C[C@@H](N/C=C\NC(C)=O)c1ccccc1**

atom x y z dx dy dz Fx Fy Fz work
C1 0.647 -2.561 1.008 0.064 0.090 -0.089 -720.7 -1201.5 450.5 97.2
C2 1.494 -1.793 0.840 -0.019 -0.042 0.055 1102.2 1026.3 -268.1 39.4
C3 1.218 -0.547 0.116 -0.063 -0.088 0.065 228.7 464.3 -68.4 29.9
N4 -0.144 -0.365 -0.336 -0.053 0.006 0.083 -46.4 47.7 -85.9 2.2
C5 -0.471 0.802 -1.196 -0.047 0.054 -0.041 1066.7 -279.6 685.2 46.7
C6 -1.487 0.969 -1.826 0.045 0.031 0.062 -739.3 -805.3 -135.2 33.3
N7 -2.649 -0.013 -2.077 -0.057 -0.033 -0.010 440.1 291.3 166.4 18.2
C8 -2.539 -1.279 -2.306 -0.032 0.044 -0.065 181.1 -496.2 -50.8 12.2
C9 -3.865 -2.005 -2.503 -0.039 0.034 -0.105 840.8 -186.0 498.0 45.7
O10 -1.467 -1.974 -2.309 -0.020 -0.038 -0.050 -222.0 205.9 4.1 1.8
C11 1.562 0.708 1.083 -0.059 0.001 0.122 596.2 -134.2 -822.5 67.8
C12 0.823 1.046 2.096 0.017 0.050 0.040 55.5 -79.4 -109.9 3.7
C13 1.087 2.037 2.844 -0.034 -0.009 -0.063 224.8 759.6 554.4 24.7
C14 2.270 2.935 2.677 0.012 0.116 0.002 -102.7 -322.5 -124.8 19.4
C15 3.096 2.564 1.602 0.025 0.026 0.016 -145.8 -106.1 -242.1 5.1
C16 2.715 1.499 0.586 -0.035 0.014 -0.145 -396.3 155.8 810.5 50.7
H17 -0.328 -2.487 0.889 0.127 0.031 0.058 -409.2 66.2 -130.3 28.7
H18 0.891 -3.451 1.557 0.043 0.098 -0.078 -1.3 -58.0 20.9 3.7
H19 2.526 -1.916 1.216 -0.017 0.002 0.135 -56.4 11.2 -51.9 3.0
H20 1.970 -0.437 -0.820 -0.020 -0.008 -0.030 -124.1 -31.8 190.2 1.5
H21 -0.268 -1.203 -0.859 0.142 0.017 0.020 -132.8 -72.2 -79.8 10.8
H22 0.434 1.511 -1.142 0.165 -0.068 -0.041 -195.4 -45.5 -23.8 14.1
H23 -1.742 1.739 -2.228 -0.060 -0.152 0.142 -224.9 867.8 -460.9 91.9
H24 -3.487 0.418 -2.255 0.026 0.001 -0.119 -208.2 102.2 -31.7 0.8
H25 -3.809 -2.672 -3.182 -0.063 0.051 0.055 30.6 -414.9 -462.9 24.3
H26 -4.046 -2.495 -1.573 -0.038 0.133 -0.072 35.9 -85.5 80.3 9.3
H27 -4.577 -1.464 -2.503 0.090 -0.097 0.051 -884.3 706.9 -108.8 76.9
H28 0.043 0.494 2.213 0.118 0.102 -0.016 -479.4 -315.0 117.4 45.3
H29 0.406 2.285 3.698 -0.080 0.023 -0.056 66.9 -21.9 -80.8 0.7
H30 2.581 3.693 3.383 0.078 0.057 0.043 -35.5 0.0 -7.0 1.5
H31 3.916 3.167 1.283 -0.035 0.032 -0.113 68.2 38.8 31.1 2.3
H32 3.339 1.240 -0.152 -0.041 -0.030 -0.030 187.2 -88.4 -263.7 -1.4

Sum of the work: 811.3 kJ/mol. Energy above the relaxed shape: 758.7 kJ/mol

**C#C/C=C/C=C/C=C/Cl**

atom x y z dx dy dz Fx Fy Fz work
C1 2.948 3.496 1.100 -0.076 0.063 -0.094 -452.8 -674.1 62.8 7.0
C2 2.204 2.376 1.202 -0.132 -0.064 -0.022 752.1 1095.7 -83.8 83.8
C3 1.669 1.211 1.132 0.133 -0.057 -0.158 -327.3 -617.7 606.8 52.1
C4 0.790 0.703 0.255 0.044 -0.152 -0.023 418.6 101.5 413.1 3.3
C5 -0.070 -0.217 0.425 -0.003 0.116 0.080 -583.5 -971.2 128.1 50.3
C6 -0.854 -0.762 -0.686 0.003 -0.019 -0.019 184.4 -22.3 360.2 2.9
C7 -1.599 -1.978 -0.783 0.075 -0.045 -0.176 164.9 -143.3 834.9 64.1
C8 -2.505 -2.260 -1.620 -0.059 0.058 0.009 -351.7 -479.5 110.8 3.0
Cl9 -3.749 -3.768 -1.362 -0.324 -0.037 0.212 204.7 228.0 -43.7 42.0
H10 3.703 4.235 1.149 0.075 -0.070 -0.010 6.4 32.9 4.3 0.9
H11 1.410 0.618 2.302 -0.166 -0.076 0.095 140.7 152.7 -290.6 31.3
H12 0.756 1.347 -0.400 0.044 -0.089 0.236 -90.5 522.3 -770.9 116.2
H13 -0.015 -0.890 1.565 0.016 0.024 0.304 -35.0 195.4 -348.9 51.0
H14 -0.792 -0.299 -1.591 0.098 -0.139 -0.010 36.0 179.9 -217.3 9.7
H15 -1.655 -2.708 0.305 0.000 -0.182 0.006 37.0 216.2 -313.7 20.6
H16 -2.578 -1.891 -2.518 -0.066 -0.116 0.042 -104.2 183.6 -452.1 16.7

Sum of the work: 554.8 kJ/mol. Energy above the relaxed shape: 618.2 kJ/mol